# Bonds broken and formed (calculated, gas phase, 298.15 K, bond dissociation enthalpies in kcal/mol, machine-learned potential, ±0.5 kcal/mol)

O=Cc1csc(C=O)n1 + N → Nc1nc(C=O)cs1 + C=O; broken C-C in O=Cc1csc(C=O)n1 97.3, N-H in N 107.2; formed C-N in Nc1nc(C=O)cs1 106.6, C-H in C=O 88.1; ΔH 204.5 - 194.7 = 9.8 kcal/mol